# Calculated enthalpies of isomers (gas phase, 298.15 K)

## C6H9F2NO2 (±0.5 kcal/mol)

isomer	relative enthalpy (kcal/mol)
N=C(CC(F)F)OC[C@@H]1CO1	26.4
O=C(O)[C@@H](NC1CC1)C(F)F	3.6
C=CCN[C@@H](C(=O)O)C(F)F	0.0

## C12H14O3 (±0.7 kcal/mol)

isomer	relative enthalpy (kcal/mol)
COC/C=C/c1cccc(C(=O)OC)c1	13.7
COC(=O)C/C=C/c1cccc(OC)c1	11.3
CC(=O)Oc1cccc(/C=C\CCO)c1	2.5
COC(=O)/C=C/c1cccc(CCO)c1	1.6
CC(=O)O/C=C\c1cccc(CCO)c1	0.0

## C12H21N5O4S (±0.3 kcal/mol)

isomer	relative enthalpy (kcal/mol)
CC(C)(C)NC(=O)n1nnc2c1[C@@H](CN)O[C@H](S(C)(=O)=O)C2	0.8
CC(C)(C)NC(=O)n1nnc2c1[C@@H](CN)O[C@@H](S(C)(=O)=O)C2	0.0

## C6H10F2O (±0.19 kcal/mol)

isomer	relative enthalpy (kcal/mol)
O[C@@H]1CCC[C@@H]1C(F)F	0.1
O[C@@H]1CCC[C@H]1C(F)F	0.0